Fish of single atoms of C and N, C7N8, calculated

Start (Å):
N 3.81 -0.03 -0.04
C 2.60 0.60 -0.10
N 1.42 1.28 0.08
C 0.20 1.80 -0.04
N -0.78 1.16 0.07
C -1.87 0.23 0.04
N -2.86 -0.60 -0.02
C -3.80 -1.32 -0.02
N -3.73 -0.05 -0.04
C -3.78 1.39 -0.01
N -2.83 0.55 0.03
C -0.94 -1.12 -0.04
N 0.15 -1.79 -0.06
C 1.39 -1.27 -0.12
N 2.50 -0.66 0.04

Relaxed: C7N8
Energy released: 5414 kJ/mol, ±2%

---

Fish of single atoms of Cl, Na and O, Na4Cl4O6

Start (Å):
O (6.36, 0.04, -0.03); O (4.38, 1.06, -0.01); Na (0.27, 2.98, -0.03); Na (-1.38, 1.98, -0.02); Na (-3.06, 0.52, 0.01); Cl (-4.90, -0.94, -0.16); Na (-6.30, -2.31, -0.11); O (-6.48, 0.05, 0.01); O (-6.48, 2.19, -0.09); Cl (-4.82, 1.00, 0.07); Cl (-1.44, -1.94, -0.05); O (0.50, -3.03, -0.04); O (2.30, -1.90, -0.03); Cl (4.26, -0.96, -0.01)

Relaxed: Na4Cl4O4 and O2
Energy released: 681 kcal/mol, ±2%

Relaxed positions (Å):
O 2.63 2.46 1.06
O 2.64 2.40 -1.13
Na 4.16 3.65 -0.12
Na 0.84 1.29 -0.07
Na -3.30 -1.46 -0.02
Cl -4.53 -3.71 -0.32
Na -6.51 -2.16 -0.03
O -7.66 -0.23 0.10
O -5.15 -0.29 0.28
Cl -6.39 0.66 0.30
Cl -0.98 -0.34 0.06
O 1.56 -2.76 0.47
O 2.19 -1.90 -0.09
Cl 3.72 1.13 -0.98

Heated to 2200 K, 1.5 ps at each temperature: Na4Cl4O3, O2 (oxygen) and O

---

Spiral of single atoms of H, Na and O, Na7H13O9

Start (Å):
H (-0.42, 0.89, -0.04); O (-1.58, -0.05, -0.01); O (-1.35, -1.67, 0.03); Na (0.11, -2.32, -0.03); H (1.70, -2.16, 0.08); Na (2.89, -0.95, -0.05); O (3.30, 0.79, -0.02); Na (2.70, 2.16, -0.04); Na (1.62, 3.39, -0.01); H (0.02, 4.03, -0.08); H (-1.64, 3.86, 0.03); Na (-3.18, 3.19, -0.01); O (-4.14, 1.90, -0.02); H (-4.79, 0.40, -0.05); H (-4.86, -1.27, -0.06); Na (-4.36, -2.90, -0.06); H (-3.20, -4.25, -0.03); H (-1.83, -5.13, 0.09); H (-0.25, -5.56, -0.01); H (1.34, -5.64, 0.12); O (3.06, -5.13, 0.08); O (4.40, -4.07, 0.02); O (5.41, -2.82, 0.02); H (6.23, -1.31, 0.04); H (6.46, 0.25, -0.02); H (6.29, 1.91, 0.02); Na (5.73, 3.43, 0.01); O (4.74, 4.80, -0.04); O (3.66, 6.11, -0.03)

Relaxed: Na7H3O9 and 5 H2
Energy released: 4666 kJ/mol, ±2%

Relaxed positions (Å):
H (0.14, 0.02, 0.75); O (-0.85, -0.06, 0.91); O (-1.26, -0.88, -0.29); Na (0.69, -1.99, -0.44); H (1.55, -0.10, 0.17); Na (3.77, -1.07, 0.13); O (4.71, 0.90, -0.24); Na (2.58, 1.70, -0.40); Na (2.19, 5.54, -0.05); H (-0.13, 4.03, -0.23); H (0.53, 3.72, -0.00); Na (-1.93, 1.34, -0.47); O (-4.04, 0.91, -0.03); H (-5.70, -0.78, 0.16); H (-5.99, -1.45, 0.29); Na (-3.24, -0.98, 0.77); H (-2.33, -3.32, 0.78); H (-2.94, -3.67, 1.02); H (-0.18, -4.55, -0.91); H (0.56, -4.49, -0.99); O (2.67, -2.93, -0.86); O (3.32, -3.85, -0.06); O (4.20, -3.31, 0.76); H (6.60, -2.32, 0.05); H (7.02, -1.71, -0.06); H (5.43, 0.66, -0.83); Na (4.83, 3.04, 0.20); O (2.78, 3.66, 0.67); O (3.07, 3.84, -0.88)

---

Stick-man of single atoms of Mg and O, Mg10O9

Start (Å):
Mg 1.99 0.01 -0.03
Mg 0.99 1.60 0.02
Mg -0.99 1.59 -0.09
Mg -1.95 0.04 0.01
Mg -0.98 -1.74 -0.13
Mg 0.96 -1.69 0.04
O 0.12 -3.77 0.01
O -0.01 -5.80 0.01
O -0.04 -7.68 -0.04
Mg -4.52 -1.81 0.14
Mg -2.70 -2.60 0.03
Mg 2.75 -2.36 0.05
Mg 4.36 -1.36 -0.11
O -3.21 -12.72 0.03
O -2.43 -11.20 -0.01
O -1.38 -9.82 0.08
O 1.49 -9.78 0.06
O 2.26 -11.21 -0.03
O 3.23 -12.64 0.04

Relaxed: Mg10O and 4 O2
Energy released: 45.1 eV, ±2%

Relaxed positions (Å):
Mg 3.34 -0.51 0.40
Mg 1.45 1.77 0.43
Mg -1.52 1.68 0.43
Mg -3.28 -0.70 0.39
Mg -1.69 -3.33 0.35
Mg 1.86 -3.21 0.44
O 0.10 -3.56 0.37
O -0.85 -7.08 0.81
O -1.39 -8.16 0.79
Mg -5.74 -2.49 0.38
Mg -4.28 -5.12 0.34
Mg 4.54 -4.86 0.70
Mg 5.88 -2.20 0.35
O -1.40 -11.51 0.31
O -1.57 -11.26 -0.85
O 1.01 -9.43 -0.45
O 1.45 -6.33 -1.56
O 0.46 -6.63 -2.19
O 1.58 -10.00 -1.35

Heated to 2200 K, 1.5 ps at each temperature: Mg10O3 and 3 O2

---

Tree of single atoms of C, Cl and Mg, C4Cl4Mg3

Start (Å):
C -0.04 2.18 0.07
Cl 0.09 4.23 -0.02
C 0.02 6.34 0.15
Cl -0.05 8.28 -0.08
Mg 0.03 10.40 -0.02
Mg -4.37 4.46 -0.14
C -2.27 3.68 0.01
Cl 2.19 3.63 -0.11
C 4.52 4.40 0.01
Mg -2.91 8.14 0.06
Cl 3.00 8.29 -0.03

Relaxed: CCl2Mg2, C2ClMg and CCl
Energy released: 20.4 eV, ±2%

---

Tree of single atoms of H, O and S, H4S4O4

Start (Å):
H (0.06, -0.03, -0.01); H (0.01, 1.13, 0.02); O (-0.01, 2.37, 0.06); O (0.03, 3.45, -0.05); H (0.08, 4.68, -0.09); S (-0.10, 5.98, -0.01); S (-2.51, 2.52, 0.16); S (-1.42, 2.17, 0.01); O (1.30, 2.09, -0.05); S (2.50, 2.59, 0.01); H (-1.76, 4.71, -0.03); O (1.76, 4.64, -0.01)

Relaxed: H2S (hydrogen sulfide), SO2 (sulfur dioxide), H2 (hydrogen), O2 (oxygen) and S2
Energy released: 64.1 eV, ±2%